## Bond lengths and angles, calculated (gas phase, atoms numbered as in the SMILES, hydrogens last)

### CC(=O)N[C@@H](C)[C@@H]1CN[C@@H]2N[C@@H]3C[C@@H](C(=O)O)N[C@H]3C[C@]21C(=O)O

{"bond": "C1-C2", "length_angstrom": 1.508}
{"bond": "C2=O3", "length_angstrom": 1.222}
{"bond": "C2-N4", "length_angstrom": 1.358}
{"bond": "N4-C5", "length_angstrom": 1.450}
{"bond": "C5-C6", "length_angstrom": 1.523}
{"bond": "C5-C7", "length_angstrom": 1.537}
{"bond": "C7-C8", "length_angstrom": 1.550}
{"bond": "C8-N9", "length_angstrom": 1.488}
{"bond": "N9-C10", "length_angstrom": 1.453}
{"bond": "C10-N11", "length_angstrom": 1.451}
{"bond": "N11-C12", "length_angstrom": 1.458}
{"bond": "C12-C13", "length_angstrom": 1.516}
{"bond": "C13-C14", "length_angstrom": 1.564}
{"bond": "C14-C15", "length_angstrom": 1.508}
{"bond": "C15=O16", "length_angstrom": 1.204}
{"bond": "C15-O17", "length_angstrom": 1.345}
{"bond": "C14-N18", "length_angstrom": 1.471}
{"bond": "N18-C19", "length_angstrom": 1.460}
{"bond": "C19-C20", "length_angstrom": 1.517}
{"bond": "C20-C21", "length_angstrom": 1.533}
{"bond": "C21-C22", "length_angstrom": 1.543}
{"bond": "C22=O23", "length_angstrom": 1.210}
{"bond": "C22-O24", "length_angstrom": 1.324}
{"bond": "C21-C7", "length_angstrom": 1.551}
{"bond": "C21-C10", "length_angstrom": 1.537}
{"bond": "C19-C12", "length_angstrom": 1.526}
{"bond": "C1-H25", "length_angstrom": 1.085}
{"bond": "C1-H26", "length_angstrom": 1.089}
{"bond": "C1-H27", "length_angstrom": 1.088}
{"bond": "N4-H28", "length_angstrom": 1.007}
{"bond": "C5-H29", "length_angstrom": 1.091}
{"bond": "C6-H30", "length_angstrom": 1.088}
{"bond": "C6-H31", "length_angstrom": 1.090}
{"bond": "C6-H32", "length_angstrom": 1.089}
{"bond": "C7-H33", "length_angstrom": 1.094}
{"bond": "C8-H34", "length_angstrom": 1.087}
{"bond": "C8-H35", "length_angstrom": 1.090}
{"bond": "N9-H36", "length_angstrom": 1.011}
{"bond": "C10-H37", "length_angstrom": 1.107}
{"bond": "N11-H38", "length_angstrom": 1.014}
{"bond": "C12-H39", "length_angstrom": 1.104}
{"bond": "C13-H40", "length_angstrom": 1.089}
{"bond": "C13-H41", "length_angstrom": 1.089}
{"bond": "C14-H42", "length_angstrom": 1.089}
{"bond": "O17-H43", "length_angstrom": 0.966}
{"bond": "N18-H44", "length_angstrom": 1.016}
{"bond": "C19-H45", "length_angstrom": 1.095}
{"bond": "C20-H46", "length_angstrom": 1.086}
{"bond": "C20-H47", "length_angstrom": 1.095}
{"bond": "O24-H48", "length_angstrom": 0.991}

{"angle": "C1-C2-O3", "value_degrees": 122.6}
{"angle": "C1-C2-N4", "value_degrees": 114.7}
{"angle": "O3-C2-N4", "value_degrees": 122.7}
{"angle": "C2-N4-C5", "value_degrees": 122.9}
{"angle": "N4-C5-C6", "value_degrees": 109.7}
{"angle": "N4-C5-C7", "value_degrees": 113.5}
{"angle": "C6-C5-C7", "value_degrees": 112.8}
{"angle": "C5-C7-C8", "value_degrees": 113.0}
{"angle": "C5-C7-C21", "value_degrees": 120.1}
{"angle": "C8-C7-C21", "value_degrees": 103.5}
{"angle": "C7-C8-N9", "value_degrees": 105.5}
{"angle": "C8-N9-C10", "value_degrees": 105.0}
{"angle": "N9-C10-N11", "value_degrees": 114.7}
{"angle": "N9-C10-C21", "value_degrees": 102.2}

### CC(=O)N[C@@H](C)[C@@H]1CN[C@@H]2N[C@H]3C[C@@H](C(=O)O)N[C@H]3C[C@]21C(=O)O

{"bond": "C1-C2", "length_angstrom": 1.510}
{"bond": "C2=O3", "length_angstrom": 1.222}
{"bond": "C2-N4", "length_angstrom": 1.358}
{"bond": "N4-C5", "length_angstrom": 1.460}
{"bond": "C5-C6", "length_angstrom": 1.524}
{"bond": "C5-C7", "length_angstrom": 1.531}
{"bond": "C7-C8", "length_angstrom": 1.551}
{"bond": "C8-N9", "length_angstrom": 1.477}
{"bond": "N9-C10", "length_angstrom": 1.468}
{"bond": "C10-N11", "length_angstrom": 1.440}
{"bond": "N11-C12", "length_angstrom": 1.471}
{"bond": "C12-C13", "length_angstrom": 1.525}
{"bond": "C13-C14", "length_angstrom": 1.538}
{"bond": "C14-C15", "length_angstrom": 1.514}
{"bond": "C15=O16", "length_angstrom": 1.206}
{"bond": "C15-O17", "length_angstrom": 1.343}
{"bond": "C14-N18", "length_angstrom": 1.475}
{"bond": "N18-C19", "length_angstrom": 1.469}
{"bond": "C19-C20", "length_angstrom": 1.537}
{"bond": "C20-C21", "length_angstrom": 1.523}
{"bond": "C21-C22", "length_angstrom": 1.544}
{"bond": "C22=O23", "length_angstrom": 1.211}
{"bond": "C22-O24", "length_angstrom": 1.325}
{"bond": "C21-C7", "length_angstrom": 1.552}
{"bond": "C21-C10", "length_angstrom": 1.526}
{"bond": "C19-C12", "length_angstrom": 1.534}
{"bond": "C1-H25", "length_angstrom": 1.088}
{"bond": "C1-H26", "length_angstrom": 1.087}
{"bond": "C1-H27", "length_angstrom": 1.088}
{"bond": "N4-H28", "length_angstrom": 1.007}
{"bond": "C5-H29", "length_angstrom": 1.093}
{"bond": "C6-H30", "length_angstrom": 1.089}
{"bond": "C6-H31", "length_angstrom": 1.090}
{"bond": "C6-H32", "length_angstrom": 1.087}
{"bond": "C7-H33", "length_angstrom": 1.090}
{"bond": "C8-H34", "length_angstrom": 1.091}
{"bond": "C8-H35", "length_angstrom": 1.091}
{"bond": "N9-H36", "length_angstrom": 1.010}
{"bond": "C10-H37", "length_angstrom": 1.101}
{"bond": "N11-H38", "length_angstrom": 1.012}
{"bond": "C12-H39", "length_angstrom": 1.091}
{"bond": "C13-H40", "length_angstrom": 1.088}
{"bond": "C13-H41", "length_angstrom": 1.088}
{"bond": "C14-H42", "length_angstrom": 1.092}
{"bond": "O17-H43", "length_angstrom": 0.966}
{"bond": "N18-H44", "length_angstrom": 1.010}
{"bond": "C19-H45", "length_angstrom": 1.098}
{"bond": "C20-H46", "length_angstrom": 1.091}
{"bond": "C20-H47", "length_angstrom": 1.086}
{"bond": "O24-H48", "length_angstrom": 0.998}

{"angle": "C1-C2-O3", "value_degrees": 121.6}
{"angle": "C1-C2-N4", "value_degrees": 115.1}
{"angle": "O3-C2-N4", "value_degrees": 123.3}
{"angle": "C2-N4-C5", "value_degrees": 123.3}
{"angle": "N4-C5-C6", "value_degrees": 111.4}
{"angle": "N4-C5-C7", "value_degrees": 111.8}
{"angle": "C6-C5-C7", "value_degrees": 111.8}
{"angle": "C5-C7-C8", "value_degrees": 112.6}
{"angle": "C5-C7-C21", "value_degrees": 115.9}
{"angle": "C8-C7-C21", "value_degrees": 104.1}
{"angle": "C7-C8-N9", "value_degrees": 105.1}
{"angle": "C8-N9-C10", "value_degrees": 105.4}
{"angle": "N9-C10-N11", "value_degrees": 113.1}
{"angle": "N9-C10-C21", "value_degrees": 101.5}